**Conformers, computed (gas phase, atoms numbered as in the SMILES, hydrogens last, from a machine-learned potential, ±0.1 kcal/mol)**

CO[C@@]12[C@@H](Cl)[C@@H](C)[C@]1(/C=C(\C=N/O)SC(C)C)[C@@H]1CCCCC[C@@H]12:

{"conformer": "1", "shape": "C1-O2-C3-C4 -62°; C6-C8-C9-C10 -55°; C9-C10-C11-N12 -81°; C11-N12-O13-H35 -178°; C9-C10-S14-C15 123°", "energy_above_the_lowest_kcal_per_mol": 0.00}
{"conformer": "2", "shape": "C1-O2-C3-C4 -66°; C6-C8-C9-C10 166°; C9-C10-C11-N12 129°; C11-N12-O13-H35 -179°; C9-C10-S14-C15 145°", "energy_above_the_lowest_kcal_per_mol": 0.52}
{"conformer": "3", "shape": "C1-O2-C3-C4 78°; C6-C8-C9-C10 -92°; C9-C10-C11-N12 -135°; C11-N12-O13-H35 179°; C9-C10-S14-C15 -141°", "energy_above_the_lowest_kcal_per_mol": 2.11}
{"conformer": "4", "shape": "C1-O2-C3-C4 -66°; C6-C8-C9-C10 166°; C9-C10-C11-N12 112°; C11-N12-O13-H35 178°; C9-C10-S14-C15 127°", "energy_above_the_lowest_kcal_per_mol": 2.32}
{"conformer": "5", "shape": "C1-O2-C3-C4 92°; C6-C8-C9-C10 142°; C9-C10-C11-N12 82°; C11-N12-O13-H35 176°; C9-C10-S14-C15 -114°", "energy_above_the_lowest_kcal_per_mol": 2.34}

C[C@@H]1C[C@@]1([C@@H](O)c1ncsn1)S(C)(=O)=O:

{"conformer": "1", "shape": "C3-C4-C5-O6 78°; C4-C5-O6-H23 137°; C4-C5-C7-N8 51°; C3-C4-S12-C13 -69°; hydrogen bond O6-H···N11 2.03 Å", "energy_above_the_lowest_kcal_per_mol": 0.00}
{"conformer": "2", "shape": "C3-C4-C5-O6 81°; C4-C5-O6-H23 135°; C4-C5-C7-N8 -131°; C3-C4-S12-C13 -67°; hydrogen bond O6-H···N8 2.01 Å", "energy_above_the_lowest_kcal_per_mol": 0.36}
{"conformer": "3", "shape": "C3-C4-C5-O6 71°; C4-C5-O6-H23 58°; C4-C5-C7-N8 65°; C3-C4-S12-C13 140°; hydrogen bond O6-H···O15 2.04 Å", "energy_above_the_lowest_kcal_per_mol": 0.58}
{"conformer": "4", "shape": "C3-C4-C5-O6 72°; C4-C5-O6-H23 60°; C4-C5-C7-N8 -110°; C3-C4-S12-C13 138°; hydrogen bond O6-H···O14 2.07 Å", "energy_above_the_lowest_kcal_per_mol": 1.25}

C[C@@H]1C[C@@]1([C@H](O)c1ncsn1)S(C)(=O)=O:

{"conformer": "1", "shape": "C3-C4-C5-O6 -152°; C4-C5-O6-H23 -134°; C4-C5-C7-N8 -53°; C3-C4-S12-C13 137°; hydrogen bond O6-H···N11 2.04 Å", "energy_above_the_lowest_kcal_per_mol": 0.00}
{"conformer": "2", "shape": "C3-C4-C5-O6 -155°; C4-C5-O6-H23 -131°; C4-C5-C7-N8 128°; C3-C4-S12-C13 135°; hydrogen bond O6-H···N8 2.02 Å", "energy_above_the_lowest_kcal_per_mol": 0.38}
{"conformer": "3", "shape": "C3-C4-C5-O6 -145°; C4-C5-O6-H23 -59°; C4-C5-C7-N8 108°; C3-C4-S12-C13 -70°; hydrogen bond O6-H···O14 2.05 Å", "energy_above_the_lowest_kcal_per_mol": 1.44}
{"conformer": "4", "shape": "C3-C4-C5-O6 5°; C4-C5-O6-H23 -146°; C4-C5-C7-N8 -48°; C3-C4-S12-C13 141°; hydrogen bond O6-H···N11 2.07 Å", "energy_above_the_lowest_kcal_per_mol": 3.24}

C[C@@H]1C[C@]1([C@H](O)c1ncsn1)S(C)(=O)=O:

{"conformer": "1", "shape": "C3-C4-C5-O6 -76°; C4-C5-O6-H23 -58°; C4-C5-C7-N8 -64°; C3-C4-S12-C13 -137°; hydrogen bond O6-H···O14 2.00 Å", "energy_above_the_lowest_kcal_per_mol": 0.00}
{"conformer": "2", "shape": "C3-C4-C5-O6 -76°; C4-C5-O6-H23 -60°; C4-C5-C7-N8 110°; C3-C4-S12-C13 -136°; hydrogen bond O6-H···O14 2.02 Å", "energy_above_the_lowest_kcal_per_mol": 0.73}
{"conformer": "3", "shape": "C3-C4-C5-O6 -76°; C4-C5-O6-H23 -130°; C4-C5-C7-N8 -63°; C3-C4-S12-C13 97°; hydrogen bond O6-H···N11 2.09 Å", "energy_above_the_lowest_kcal_per_mol": 0.84}
{"conformer": "4", "shape": "C3-C4-C5-O6 -77°; C4-C5-O6-H23 -120°; C4-C5-C7-N8 109°; C3-C4-S12-C13 96°; hydrogen bond O6-H···N8 2.08 Å", "energy_above_the_lowest_kcal_per_mol": 1.52}

C=C(C(N)=O)c1nsc(C#N)n1:

{"conformer": "1", "shape": "C1-C2-C3-N4 180°; C2-C3-N4-H15 0°; C1-C2-C6-N7 -180°; hydrogen bond N4-H···N7 1.99 Å", "energy_above_the_lowest_kcal_per_mol": 0.00}
{"conformer": "2", "shape": "C1-C2-C3-N4 178°; C2-C3-N4-H15 179°; C1-C2-C6-N7 0°; hydrogen bond N4-H···N12 1.98 Å", "energy_above_the_lowest_kcal_per_mol": 0.83}
{"conformer": "3", "shape": "C1-C2-C3-N4 -48°; C2-C3-N4-H15 -19°; C1-C2-C6-N7 161°", "energy_above_the_lowest_kcal_per_mol": 3.95}
{"conformer": "4", "shape": "C1-C2-C3-N4 42°; C2-C3-N4-H15 22°; C1-C2-C6-N7 29°", "energy_above_the_lowest_kcal_per_mol": 4.32}

C[S@@](=O)[C@H]1CCCC1=O:

{"conformer": "1", "shape": "C1-S2-C4-C5 180°", "energy_above_the_lowest_kcal_per_mol": 0.00}
{"conformer": "2", "shape": "C1-S2-C4-C5 -180°", "energy_above_the_lowest_kcal_per_mol": 0.25}
{"conformer": "3", "shape": "C1-S2-C4-C5 -65°", "energy_above_the_lowest_kcal_per_mol": 2.27}
{"conformer": "4", "shape": "C1-S2-C4-C5 -74°", "energy_above_the_lowest_kcal_per_mol": 2.37}
{"conformer": "5", "shape": "C1-S2-C4-C5 85°", "energy_above_the_lowest_kcal_per_mol": 4.89}